Electron affinities of radicals, computed (isolated molecules, 298.15 K, machine-learned potential, ±0.02 eV)

| radical | anion | electron affinity (eV) |
| --- | --- | --- |
| CCCNC(=O)[C](N)O | CCCNC(=O)[C-](N)O | 0.901 |
| CCCNC(=O)[C](N)S | CCCNC(=O)[C-](N)S | 1.225 |
| CCCNC(=O)[C](N)c1ccccc1 | CCCNC(=O)[C-](N)c1ccccc1 | 1.289 |
| CCCNC(=O)C([NH])c1ccccc1 | CCCNC(=O)C([NH-])c1ccccc1 | 1.795 |
| CCCNC(=O)C([NH])O | CCCNC(=O)C([NH-])O | 1.823 |
| CCCNC(=O)[C](N)S(C)(=O)=O | CCCNC(=O)[C-](N)S(C)(=O)=O | 2.338 |
| [CH2]S(=O)(=O)C(N)C(=O)NCCC | [CH2-]S(=O)(=O)C(N)C(=O)NCCC | 2.570 |
| CCCNC(=O)C(N)[S] | CCCNC(=O)C(N)[S-] | 2.749 |
| CCC[N]C(=O)C(N)c1ccccc1 | CCC[N-]C(=O)C(N)c1ccccc1 | 3.057 |
| CCC[N]C(=O)C(N)S | CCC[N-]C(=O)C(N)S | 3.068 |
| CCC[N]C(=O)C(N)O | CCC[N-]C(=O)C(N)O | 3.109 |
| CCC[N]C(=O)C(N)S(C)(=O)=O | CCC[N-]C(=O)C(N)S(C)(=O)=O | 3.463 |